**Isomers, calculated (gas phase, 298.15 K)**

**C9H8FN3O (±0.03 eV)**

| isomer | ΔH relative to the lowest isomer listed (eV) |
| --- | --- |
| Cc1cnc2c(NO)c(F)cnc2c1 | 2.650 |
| OCCc1nncc2cnc(F)cc12 | 2.105 |
| N#CCNC(=O)Nc1ccc(F)cc1 | 0.980 |
| CC(=O)Nc1nc2ccc(F)cc2[nH]1 | 0.000 |

**C10H16N2O2 (±0.03 eV)**

| isomer | ΔH relative to the lowest isomer listed (eV) |
| --- | --- |
| CC[C@@H](O)[C@@H](C)c1ncc(C)c(O)n1 | 0.000 |
| CCO[C@@H]1c2conc2N[C@]1(C)CC | 2.773 |
| COC[C@@](N)(O)Cc1ccc(N)cc1 | 0.826 |

**C7H15NO (±0.008 eV)**

| isomer | ΔH relative to the lowest isomer listed (eV) |
| --- | --- |
| CN(C)[C@@H]1CCC[C@H]1O | 0.127 |
| CN(C)[C@@H]1CCC[C@@H]1O | 0.000 |